Reaction enthalpies from bond strengths, computed (gas phase, 298.15 K, bond dissociation enthalpies in kJ/mol, ±1.8 kJ/mol)

CSC=CP + [H][H] -> CS + C=CP; broken S-C in CSC=CP 353.3, H-H in [H][H] 435.4; formed S-H in CS 360.3, C-H in C=CP 455.9; ΔH 788.7 - 816.2 = -27.5 kJ/mol

C1CNCCSC1 + ClCl -> Cl + ClC1CNCCCS1; broken H-C in C1CNCCSC1 375.2, Cl-Cl in ClCl 242.0; formed H-Cl in Cl 431.1, C-Cl in ClC1CNCCCS1 315.8; ΔH 617.2 - 746.9 = -129.7 kJ/mol